**Computed isomers (isolated molecules, 298.15 K)**

C11H11NO3 (±1 kJ/mol)

isomer: enthalpy above the lowest of these (kJ/mol)
- C=CCO/C=C/c1ccc([N+](=O)[O-])cc1: 2.3
- C=CCO/C=C\c1ccc([N+](=O)[O-])cc1: 0.0

C10H14O4 (±3 kJ/mol)

- COc1ccc([C@](O)(CO)OC)cc1: 77.3
- COc1ccc(C(O)(O)CCO)cc1: 35.4
- OCCCC(O)(O)Oc1ccccc1: 0.0
- COc1ccc(CC(O)(O)OC)cc1: 42.2